## Bond strengths, computed (gas phase, 298.15 K, some bonds left out, ±2 kJ/mol)

### CC#CCc1cccc(OC(C)=O)c1

bond,radicals formed,bond dissociation enthalpy (kJ/mol)
C-O,CC#CCc1cccc([O])c1 + C[C]=O,315.5
C-H,CC#C[CH]c1cccc(OC(C)=O)c1 + [H],328.3
C-H,[CH2]C#CCc1cccc(OC(C)=O)c1 + [H],378.3
C-C,[CH2]C#CC + CC(=O)Oc1c[c]ccc1,378.5
C-C,CC#CCc1cccc(O[C]=O)c1 + [CH3],388.7
C-H,[CH2]C(=O)Oc1cccc(CC#CC)c1 + [H],412.3
C-O,CC#CCc1c[c]ccc1 + CC([O])=O,418.2
C-C,[C]#CC + [CH2]c1cccc(OC(C)=O)c1,464.5
C-H,CC#CCc1c[c]cc(OC(C)=O)c1 + [H],469.4
C-H,CC#CCc1cc[c]c(OC(C)=O)c1 + [H],474.1
C-H,CC#CCc1[c]ccc(OC(C)=O)c1 + [H],474.9
C-C,[CH3] + [C]#CCc1cccc(OC(C)=O)c1,524.9

### CP(C)NC(C(=O)O)C(F)F

bond,radicals formed,bond dissociation enthalpy (kJ/mol)
C-N,CP(C)[NH] + O=C(O)[CH]C(F)F,299.1
C-P,[CH3] + C[P]NC(C(=O)O)C(F)F,305.1
C-C,CP(C)N[CH]C(=O)O + F[CH]F,305.8
N-P,C[P]C + [NH]C(C(=O)O)C(F)F,335.5
C-C,CP(C)N[CH]C(F)F + O=[C]O,344.0
C-H,CP(C)N[C](C(=O)O)C(F)F + [H],346.4
N-H,CP(C)[N]C(C(=O)O)C(F)F + [H],376.5
C-H,[CH2]P(C)NC(C(=O)O)C(F)F + [H],411.0
C-H,CP(C)NC([C](F)F)C(=O)O + [H],435.8
C-O,CP(C)NC([C]=O)C(F)F + [OH],460.2
C-F,CP(C)NC([CH]F)C(=O)O + [F],507.0

### Nc1ccc(Cc2ccccc2)cn1

bond,radicals formed,bond dissociation enthalpy (kJ/mol)
C-H,Nc1ccc([CH]c2ccccc2)cn1 + [H],345.3
C-C,[CH2]c1ccc(N)nc1 + [c]1ccccc1,377.3
C-C,Nc1cc[c]cn1 + [CH2]c1ccccc1,386.2
N-H,[NH]c1ccc(Cc2ccccc2)cn1 + [H],393.7
C-N,[NH2] + [c]1ccc(Cc2ccccc2)cn1,438.4
C-H,Nc1ccc(Cc2ccccc2)[c]n1 + [H],449.7
C-H,Nc1c[c]c(Cc2ccccc2)cn1 + [H],470.1
C-H,Nc1ccc(Cc2c[c]ccc2)cn1 + [H],470.5
C-H,Nc1ccc(Cc2[c]cccc2)cn1 + [H],470.7
C-H,Nc1[c]cc(Cc2ccccc2)cn1 + [H],471.3
C-H,Nc1ccc(Cc2cc[c]cc2)cn1 + [H],472.2

### CC(C)(C)N1CCC(S)CC1

bond,radicals formed,bond dissociation enthalpy (kJ/mol)
C-S,CC(C)(C)N1CC[CH]CC1 + [SH],315.5
C-N,C[C](C)C + SC1CC[N]CC1,318.8
C-C,[CH3] + C[C](C)N1CCC(S)CC1,338.9
S-H,CC(C)(C)N1CCC([S])CC1 + [H],366.5
C-H,CC(C)(C)N1[CH]CC(S)CC1 + [H],381.4
C-H,CC(C)(C)N1CC[C](S)CC1 + [H],391.4
C-H,CC(C)(C)N1C[CH]C(S)CC1 + [H],418.8
C-H,[CH2]C(C)(C)N1CCC(S)CC1 + [H],424.9

### COCNc1cccc(C(=O)OC)c1

bond,radicals formed,bond dissociation enthalpy (kJ/mol)
C-N,[CH2]OC + COC(=O)c1cccc([NH])c1,313.0
C-O,C[O] + [CH2]Nc1cccc(C(=O)OC)c1,337.6
C-O,[CH3] + COC(=O)c1cccc(NC[O])c1,353.7
C-O,COCNc1cccc(C([O])=O)c1 + [CH3],363.6
N-H,COC[N]c1cccc(C(=O)OC)c1 + [H],379.9
C-H,CO[CH]Nc1cccc(C(=O)OC)c1 + [H],390.8
C-H,[CH2]OCNc1cccc(C(=O)OC)c1 + [H],404.1
C-H,[CH2]OC(=O)c1cccc(NCOC)c1 + [H],414.2
C-O,COCNc1cccc([C]=O)c1 + C[O],418.7
C-N,COC[NH] + COC(=O)c1c[c]ccc1,427.0
C-C,COCNc1c[c]ccc1 + CO[C]=O,450.4
C-H,COCNc1c[c]cc(C(=O)OC)c1 + [H],470.0
C-H,COCNc1[c]ccc(C(=O)OC)c1 + [H],472.7
C-H,COCNc1[c]c(C(=O)OC)ccc1 + [H],476.9
C-H,COCNc1cc[c]c(C(=O)OC)c1 + [H],478.2

### C=CCC(Cl)Cc1ccco1

bond,radicals formed,bond dissociation enthalpy (kJ/mol)
C-C,C=CC[CH]Cl + [CH2]c1ccco1,307.6
C-C,[CH2]C=C + Cl[CH]Cc1ccco1,312.3
C-Cl,C=CC[CH]Cc1ccco1 + [Cl],357.2
C-H,C=CCC(Cl)[CH]c1ccco1 + [H],357.8
C-H,C=C[CH]C(Cl)Cc1ccco1 + [H],361.6
C-H,C=CC[C](Cl)Cc1ccco1 + [H],405.9
C-C,[CH]=C + [CH2]C(Cl)Cc1ccco1,420.5
C-H,C=[C]CC(Cl)Cc1ccco1 + [H],452.9
C-H,[CH]=CCC(Cl)Cc1ccco1 + [H],463.9
C-C,[CH2]C(Cl)CC=C + [c]1ccco1,468.3
C-H,C=CCC(Cl)Cc1c[c]co1 + [H],498.3
C-H,C=CCC(Cl)Cc1[c]cco1 + [H],499.6
C-H,C=CCC(Cl)Cc1cc[c]o1 + [H],500.5

### FCCC(Br)Br

bond,radicals formed,bond dissociation enthalpy (kJ/mol)
C-Br,FCC[CH]Br + [Br],276.0
C-C,[CH2]CF + Br[CH]Br,374.0
C-C,[CH2]F + [CH2]C(Br)Br,380.7
C-H,FCC[C](Br)Br + [H],404.6
C-H,F[CH]CC(Br)Br + [H],417.8
C-H,FC[CH]C(Br)Br + [H],418.6
C-F,[F] + [CH2]CC(Br)Br,472.6

### CC#Cc1cccc(S(C)(=O)=O)c1

bond,radicals formed,bond dissociation enthalpy (kJ/mol)
C-S,CC#Cc1cccc([S](=O)=O)c1 + [CH3],300.6
C-S,CC#Cc1c[c]ccc1 + C[S](=O)=O,346.4
C-H,[CH2]C#Cc1cccc(S(C)(=O)=O)c1 + [H],371.2
C-H,[CH2]S(=O)(=O)c1cccc(C#CC)c1 + [H],436.5
C-H,CC#Cc1c[c]cc(S(C)(=O)=O)c1 + [H],473.7
C-H,CC#Cc1[c]ccc(S(C)(=O)=O)c1 + [H],477.4
C-H,CC#Cc1cc[c]c(S(C)(=O)=O)c1 + [H],480.2
C-H,CC#Cc1[c]c(S(C)(=O)=O)ccc1 + [H],482.9
C-C,[CH3] + [C]#Cc1cccc(S(C)(=O)=O)c1,523.4
C-C,[C]#CC + CS(=O)(=O)c1c[c]ccc1,584.7